**Isomers (calculated, isolated molecules, 298.15 K)**

**C13H25NO (±0.2 kcal/mol)**

isomer: ΔH relative to the lowest isomer listed (kcal/mol)
CCOCC[C@@H]1CN[C@H]2CCCCC[C@@H]12: 0.0
CCOCC[C@@H]1CN[C@@H]2CCCCC[C@@H]12: 0.7
CCOCC[C@@H]1CN[C@H]2CCCCC[C@H]12: 3.2
CCOCC[C@@H]1CN[C@@H]2CCCCC[C@H]12: 4.3

**C11H11ClO (±0.6 kcal/mol)**

CC(=O)C/C=C/c1ccc(Cl)cc1: 0.0
O[C@@H]1C[C@@H]1/C=C/c1ccc(Cl)cc1: 23.8

**C5H6F3NO2 (±0.5 kcal/mol)**

O=CCC(=O)NCC(F)(F)F: 0.0
O=C(O)C/C=N/CC(F)(F)F: 3.1
O=C(O)C/N=C/CC(F)(F)F: 4.2
O=[N+]([O-])C/C=C/CC(F)(F)F: 74.9

**C8H10N2O (±0.2 kcal/mol)**

NCc1ccccc1/C=N/O: 0.0
NCc1ccccc1/C=N\O: 2.8

**C13H14O3 (±0.3 kcal/mol)**

C=C(CO/C=C\[C@@H]1CO1)Oc1ccccc1: 0.0
C=C(CO/C=C/[C@@H]1CO1)Oc1ccccc1: 0.6

**C7H9F3O (±0.2 kcal/mol)**

C=CCC/C=C\OC(F)(F)F: 0.0
C=CCC/C=C/OC(F)(F)F: 0.4

**C8H14ClNO (±0.2 kcal/mol)**

C=C[C@@H](COC)N/C=C/CCl: 0.0
C=C[C@@H](COC)N/C=C\CCl: 0.3

**C10H13N (±0.2 kcal/mol)**

C/N=C(\C)Cc1ccccc1: 0.0
C/N=C(/C)Cc1ccccc1: 1.0